**Geometry, computed (isolated molecules, Å, at the energy minimum)**

CP(C)[C@@H]1CS[C@@H](CN)N[C@@]1(O)[C@@H](O)NO, C8H20N3O3PS:

36
C8H20N3O3PS
C -0.46 -2.39 2.67
H -1.61 -3.64 3.79
O 3.89 -0.39 -1.38
H -2.45 0.02 -1.17
H -0.06 -0.65 -1.45
H -1.16 1.80 -4.24
C 0.67 0.32 0.30
O 2.92 0.53 1.07
O 0.31 1.45 1.07
H 1.05 1.62 1.66
H -2.25 2.60 -1.34
C -1.74 0.06 -0.35
C 2.15 0.49 -0.10
N 2.56 -0.65 -0.92
H -0.86 3.27 -0.45
H 2.31 1.43 -0.61
C -0.64 -1.17 1.78
H 2.03 -0.62 -1.78
H 0.32 -2.14 3.39
H -2.08 -2.09 3.88
H 4.43 -0.85 -0.74
H -1.19 3.80 -2.10
H -2.02 0.90 0.29
H 0.94 -1.66 0.60
H -0.09 -3.21 2.05
H 2.58 -0.19 1.62
H -0.65 0.14 -3.90
C -1.12 1.03 -3.47
H -2.14 0.78 -3.17
S -1.98 -1.48 0.57
P -0.09 1.66 -2.08
H -0.93 -0.30 2.37
C -1.22 2.95 -1.42
N 0.63 -0.87 1.16
N -1.73 -2.80 3.25
C -0.32 0.25 -0.87

Rotational constants (GHz): 0.499, 0.344, 0.247

CP(C)[C@@H]1CS[C@@H](CN)N[C@@]1(O)[C@H](O)NO, C8H20N3O3PS:

36
C8H20N3O3PS
C 3.23 1.99 0.98
H 1.96 -2.42 -1.61
H -3.20 -1.54 -1.75
H 3.70 1.76 0.02
H -0.67 -2.88 -0.94
C 0.82 -1.78 -0.19
H 0.58 2.88 0.35
H -0.52 -0.47 -1.88
H 2.09 1.34 3.77
H 4.01 2.11 1.72
N -0.05 -2.93 -0.14
P 2.15 0.59 1.49
O -0.67 -0.68 1.32
H -4.47 -0.87 -2.54
O 1.45 -1.62 -1.44
O 0.76 -4.08 -0.40
N -1.02 -0.50 -1.00
H 1.02 2.36 2.79
C -0.03 1.98 0.30
H 2.69 2.94 0.89
C 0.84 0.74 0.17
H 1.40 0.80 -0.77
S -1.14 2.23 -1.11
C -1.96 0.61 -0.95
H -0.64 1.93 1.20
H -3.63 1.33 -2.05
C -0.02 -0.53 0.08
H -1.06 -1.56 1.32
H -2.46 0.43 -3.01
C -2.99 0.45 -2.05
N -3.80 -0.73 -1.79
H 0.51 0.72 3.26
C 1.36 1.34 2.96
H -2.46 0.58 0.02
H 1.56 -1.90 0.60
H 0.67 -4.60 0.40

Rotational constants (GHz): 0.476, 0.371, 0.248